Reaction energies (calculated, gas phase, 298.15 K, machine-learned potential, ±0.02 eV)

{"reaction": "O=C(O)CCCCBr + methane (C) ⇌ propionic acid (CCC(=O)O) + CCCBr", "type": "exchange of groups with methane", "heat_of_reaction_ev": 0.123}
{"reaction": "O=C(O)CCCCBr + methanol (CO) ⇌ COC(=O)CCCCBr + water (O)", "type": "esterification with methanol", "heat_of_reaction_ev": -0.211}
{"reaction": "O=C(O)CCCCBr + methane (C) ⇌ CCCCCBr + formic acid (O=CO)", "type": "exchange of groups with methane", "heat_of_reaction_ev": 0.449}
{"reaction": "O=C(O)CCCCBr ⇌ C=CCCC(=O)O + hydrogen bromide (Br)", "type": "loss of hydrogen bromide", "heat_of_reaction_ev": 0.757}
{"reaction": "OB(O)CCCBr ⇌ C=CCB(O)O + hydrogen bromide (Br)", "type": "loss of hydrogen bromide", "heat_of_reaction_ev": 0.684}
{"reaction": "OB(O)CCCBr + hydrogen chloride (Cl) ⇌ OB(O)CCCCl + hydrogen bromide (Br)", "type": "exchange of bromine for chlorine", "heat_of_reaction_ev": 0.096}
{"reaction": "OB(O)CCCBr + chlorine (ClCl) ⇌ OB(O)CCC(Cl)Br + hydrogen chloride (Cl)", "type": "chlorination of a saturated carbon", "heat_of_reaction_ev": -1.167}
{"reaction": "C=CC(Cl)CC + water (O) ⇌ CCC(Cl)C(C)O", "type": "addition of water to the C=C bond", "heat_of_reaction_ev": -0.600}
{"reaction": "C=CC(Cl)CC ⇌ C=CC=CC + hydrogen chloride (Cl)", "type": "loss of hydrogen chloride", "heat_of_reaction_ev": 0.455}
{"reaction": "C=CC(Cl)CC + hydrogen bromide (Br) ⇌ CCC(Cl)CCBr", "type": "addition of hydrogen bromide to the C=C bond", "heat_of_reaction_ev": -0.800}
{"reaction": "C=CC(Cl)CC + bromine (BrBr) ⇌ CCC(Cl)C(Br)CBr", "type": "addition of bromine to the C=C bond", "heat_of_reaction_ev": -1.251}
{"reaction": "C=CCCCCCl + methane (C) ⇌ ethylene (C=C) + CCCCCCl", "type": "exchange of groups with methane", "heat_of_reaction_ev": 0.223}
{"reaction": "C=CCCCCCl + bromine (BrBr) ⇌ ClCCCCC(Br)CBr", "type": "addition of bromine to the C=C bond", "heat_of_reaction_ev": -1.303}
{"reaction": "C=CCCCCCl + hydrogen chloride (Cl) ⇌ CC(Cl)CCCCCl", "type": "addition of hydrogen chloride to the C=C bond", "heat_of_reaction_ev": -0.781}
{"reaction": "C=CCCCCCl + 1,3-butadiene (C=CC=C) ⇌ ClCCCCC1CC=CCC1", "type": "Diels-Alder reaction with 1,3-butadiene", "heat_of_reaction_ev": -1.698}
{"reaction": "CC#CC(Cl)CC + chlorine (ClCl) ⇌ CC#CC(Cl)C(C)Cl + hydrogen chloride (Cl)", "type": "chlorination of a saturated carbon", "heat_of_reaction_ev": -1.297}
{"reaction": "CC#CC(Cl)CC + water (O) ⇌ CC#CC(O)CC + hydrogen chloride (Cl)", "type": "exchange of chlorine for hydroxyl", "heat_of_reaction_ev": 0.186}
{"reaction": "CC#CC(Cl)CC + methane (C) ⇌ CC#CC + CCCCl", "type": "exchange of groups with methane", "heat_of_reaction_ev": 0.071}
{"reaction": "CC#CC(Cl)CC + chlorine (ClCl) ⇌ CC#CC(Cl)CCCl + hydrogen chloride (Cl)", "type": "chlorination of a saturated carbon", "heat_of_reaction_ev": -1.244}
{"reaction": "CC(C)(C)CCCCl + methane (C) ⇌ ethane (CC) + CC(C)CCCCl", "type": "exchange of groups with methane", "heat_of_reaction_ev": 0.211}
{"reaction": "CC(C)(C)CCCCl + chlorine (ClCl) ⇌ CC(C)(C)C(Cl)CCCl + hydrogen chloride (Cl)", "type": "chlorination of a saturated carbon", "heat_of_reaction_ev": -1.359}
{"reaction": "CC(C)(C)CCCCl ⇌ C=CCC(C)(C)C + hydrogen chloride (Cl)", "type": "loss of hydrogen chloride", "heat_of_reaction_ev": 0.616}
{"reaction": "CC(C)(C)CCCCl + water (O) ⇌ CC(C)(C)CCCO + hydrogen chloride (Cl)", "type": "exchange of chlorine for hydroxyl", "heat_of_reaction_ev": 0.293}
{"reaction": "CC(C)C(Cl)CCF + water (O) ⇌ CC(C)C(O)CCF + hydrogen chloride (Cl)", "type": "exchange of chlorine for hydroxyl", "heat_of_reaction_ev": 0.240}
{"reaction": "CC(C)C(Cl)CCF + chlorine (ClCl) ⇌ CC(C)C(Cl)CC(F)Cl + hydrogen chloride (Cl)", "type": "chlorination of a saturated carbon", "heat_of_reaction_ev": -1.348}
{"reaction": "CC(C)C(Cl)CCF ⇌ CC(C)C=CCF + hydrogen chloride (Cl)", "type": "loss of hydrogen chloride", "heat_of_reaction_ev": 0.728}
{"reaction": "CC(C)C(Cl)CCF ⇌ CC(C)=CCCF + hydrogen chloride (Cl)", "type": "loss of hydrogen chloride", "heat_of_reaction_ev": 0.639}
{"reaction": "CC(Cl)CCC#N + chlorine (ClCl) ⇌ CC(Cl)CC(Cl)C#N + hydrogen chloride (Cl)", "type": "chlorination of a saturated carbon", "heat_of_reaction_ev": -1.029}
{"reaction": "CC(Cl)CCC#N + chlorine (ClCl) ⇌ CC(Cl)(Cl)CCC#N + hydrogen chloride (Cl)", "type": "chlorination of a saturated carbon", "heat_of_reaction_ev": -1.194}
{"reaction": "CC(Cl)CCC#N + water (O) ⇌ CC(O)CCC#N + hydrogen chloride (Cl)", "type": "exchange of chlorine for hydroxyl", "heat_of_reaction_ev": 0.201}
{"reaction": "CC(Cl)CCC#N + methane (C) ⇌ CC(C)Cl + CCC#N", "type": "exchange of groups with methane", "heat_of_reaction_ev": 0.126}